Proton affinities of CC(C)(C)c1ncccc1C#N (calculated, isolated molecules, 298.15 K, ±2 kJ/mol):

{"ion_formed": "CC(C)(C)c1[nH+]cccc1C#N", "atom": "N", "proton_affinity_kj_per_mol": 916.5}
{"ion_formed": "CC(C)(C)c1ncccc1C#[NH+]", "atom": "N", "proton_affinity_kj_per_mol": 809.6}